Bonds broken and formed, calculated (isolated molecules, 298.15 K, bond dissociation enthalpies in kJ/mol, ±1.8 kJ/mol):

CP(C)CS + F -> CF + CPCS; broken C-P in CP(C)CS 310, F-H in F 570; formed C-F in CF 461, P-H in CPCS 335; ΔH 880 - 796 = 84 kJ/mol

CS + OO -> OCS + O; broken C-H in CS 397, O-O in OO 210; formed C-O in OCS 373, H-O in O 496; ΔH 607 - 869 = -262 kJ/mol

CSCS + CCl -> CCSCS + Cl; broken C-H in CSCS 396, C-Cl in CCl 350; formed C-C in CCSCS 349, H-Cl in Cl 431; ΔH 746 - 780 = -34 kJ/mol